A relaxed molecule, calculated positions (Å). Atoms in the order of the SMILES, hydrogens last

CC/C=C(/O)CBr:

{"atoms": ["C", "C", "C", "C", "O", "C", "Br", "H", "H", "H", "H", "H", "H", "H", "H", "H"],
 "positions": [[-1.96, 1.194, 0.442], [-0.669, 0.614, 1.018], [0.483, 0.754, 0.074], [1.097, -0.222, -0.602], [2.083, 0.104, -1.497], [0.749, -1.662, -0.545], [2.314, -2.72, 0.002], [-2.773, 1.132, 1.165], [-1.827, 2.24, 0.169], [-2.257, 0.653, -0.455], [-0.828, -0.427, 1.296], [-0.423, 1.141, 1.942], [0.836, 1.76, -0.123], [2.714, -0.623, -1.532], [-0.027, -1.887, 0.172], [0.492, -2.05, -1.526]]}

Bonds of each atom but hydrogen, with their lengths:
C1: C2 1.528, H8 1.090, H9 1.089, H10 1.089
C2: C1 1.528, C3 1.496, H11 1.089, H12 1.092
C3: C2 1.496, C4 1.337, H13 1.084
C4: C3 1.337, O5 1.371, C6 1.483
O5: C4 1.371, H14 0.963
C6: C4 1.483, Br7 1.967, H15 1.080, H16 1.086
Br7: C6 1.967